# Computed conformers of C/C(=C/n1cncn1)[C@@]1(N(C)C)CS[C@@]2(C#N)CCCC[C@@H]12 (isolated molecules, atoms numbered as in the SMILES, hydrogens last, ±0.1 kcal/mol)

conformer: shape | ΔE (kcal/mol)
- 1: C2-C3-N4-C5 90°; C1-C2-C9-N10 76°; C2-C9-N10-C11 72° | 0.00
- 2: C2-C3-N4-C5 -100°; C1-C2-C9-N10 76°; C2-C9-N10-C11 75° | 0.37
- 3: C2-C3-N4-C5 27°; C1-C2-C9-N10 -142°; C2-C9-N10-C11 -172° | 1.05
- 4: C2-C3-N4-C5 130°; C1-C2-C9-N10 -73°; C2-C9-N10-C11 91° | 1.86
- 5: C2-C3-N4-C5 22°; C1-C2-C9-N10 -139°; C2-C9-N10-C11 -164° | 3.18